Calculated bonds broken and formed (gas phase, 298.15 K, bond dissociation enthalpies in kJ/mol, machine-learned potential, ±2 kJ/mol):

O=CC1COC(Cl)C1 + OO (hydrogen peroxide) -> O (water) + O=C(O)C1COC(Cl)C1
Broken: H-C in O=CC1COC(Cl)C1 375, O-O in OO (hydrogen peroxide) 210
Formed: H-O in O (water) 496, C-O in O=C(O)C1COC(Cl)C1 459
ΔH = 585 - 955 = -370 kJ/mol